# Geometry, calculated (gas phase, Å, at the energy minimum)

## C=C[C@@H](Br)N/C=C\c1ccc(F)cc1, C11H11BrFN

25
C=C[C@@H](Br)N/C=C\c1ccc(F)cc1 C11H11BrFN
H 2.533 0.693 2.200
H -2.610 -0.956 1.335
H 1.376 -1.860 -3.874
H -2.257 -1.839 -0.853
Br 1.165 -3.103 -1.243
C -1.542 -1.146 -0.429
C -1.270 1.368 2.172
C 1.469 0.874 2.171
C -1.708 -0.670 0.812
H -0.786 3.116 3.347
C -0.416 2.244 2.829
C 0.942 1.982 2.809
C -0.780 0.245 1.499
H 0.150 -0.130 -0.921
H 1.660 0.518 -4.283
H 0.995 -0.886 1.050
C 1.013 0.174 -3.491
H -2.334 1.561 2.175
F 1.775 2.826 3.440
C 0.860 -1.130 -3.266
H 0.493 0.920 -2.909
N -0.530 -0.767 -1.308
C -0.008 -1.697 -2.200
H -0.789 -2.344 -2.586
C 0.599 0.006 1.521

Rotational constants (GHz): 0.866, 0.231, 0.227

## CC(C)c1c(F)cc(/C=N/O)n1C, C9H13FN2O

26
CC(C)c1c(F)cc(/C=N/O)n1C C9H13FN2O
H 0.777 2.416 0.412
C -1.598 -0.484 1.022
C 0.768 1.415 0.832
H 0.803 -1.145 -3.032
C 0.498 -0.758 -2.076
H -3.628 -1.017 1.485
H 1.758 1.206 1.231
C -0.981 -1.264 2.186
C -2.948 -1.084 0.637
N 0.423 0.442 -0.188
H 2.731 0.648 -2.728
O 3.988 2.362 -1.799
H -0.817 -2.301 1.890
H -1.787 0.540 1.356
H -3.392 -0.557 -0.206
C -0.656 -0.417 -0.141
H -2.847 -2.132 0.364
C -0.599 -1.155 -1.306
F -1.460 -2.122 -1.655
C 2.304 0.953 -1.776
H 4.314 3.055 -1.220
H -1.649 -1.256 3.048
H -0.022 -0.848 2.491
C 1.123 0.246 -1.354
N 2.858 1.894 -1.104
H 0.039 1.362 1.632

Rotational constants (GHz): 1.554, 0.453, 0.370

## O=C(O)[C@@H]1C=CCC[C@H]1CO, C8H12O3

23
O=C(O)[C@@H]1C=CCC[C@H]1CO C8H12O3
H 0.231 1.535 2.440
H -1.202 -3.672 0.517
O -0.808 -0.240 2.720
C 0.220 0.448 0.589
C -0.435 0.853 1.902
H 2.223 1.138 -1.336
C -0.418 -1.980 0.478
H -0.055 -0.834 2.784
H 0.806 -0.050 -3.274
H -1.669 -0.382 -0.060
O 0.501 -2.332 1.175
C 0.574 0.123 -2.230
H 1.158 2.170 -2.260
C -0.602 -0.612 -0.141
H 1.203 0.016 0.800
C 1.171 1.328 -1.566
H 0.933 2.455 0.261
H -0.572 2.076 -0.563
C 0.410 1.676 -0.295
O -1.405 -2.819 0.114
C -0.239 -0.728 -1.604
H -0.667 -1.564 -2.142
H -1.360 1.393 1.692

Rotational constants (GHz): 1.473, 1.020, 0.688

## O=C[C@@H]1CNC(=O)C1, C5H7NO2

15
O=C[C@@H]1CNC(=O)C1 C5H7NO2
O -0.038 2.570 -0.021
H 0.468 -0.714 2.381
H -1.129 1.012 1.406
C 0.459 -0.775 -0.893
H 1.226 -0.442 -1.590
H 0.376 1.819 -1.836
C -0.599 0.287 -0.571
H 0.018 -1.687 -1.294
C -0.929 0.066 0.909
O 2.091 -1.748 0.650
C 1.083 -1.104 0.457
N 0.286 -0.545 1.407
H -1.790 -0.595 1.026
H -1.480 0.184 -1.207
C -0.043 1.672 -0.824

Rotational constants (GHz): 3.987, 1.523, 1.419

## CN(C)c1cc(Cl)n[nH]1, C5H8ClN3

17
CN(C)c1cc(Cl)n[nH]1 C5H8ClN3
Cl 2.107 3.720 0.395
H -0.087 0.146 2.325
C -0.542 -0.860 -1.656
C 1.200 2.284 0.595
H 0.735 1.670 -1.499
H 0.474 -1.200 -1.888
N -0.727 -0.590 -0.243
H -0.749 0.040 -2.229
C 0.663 1.498 -0.442
H -1.392 -2.515 0.131
C 0.029 0.467 0.228
N 0.958 1.814 1.800
H -1.166 -1.547 1.571
C -0.744 -1.776 0.594
N 0.239 0.686 1.549
H 0.253 -2.212 0.729
H -1.251 -1.627 -1.960

Rotational constants (GHz): 3.867, 0.739, 0.630

## C1CC[C@@H]2OCOCC[C@@H]2C1, C9H16O2

27
C1CC[C@@H]2OCOCC[C@@H]2C1 C9H16O2
H 0.701 -0.204 -1.705
C 0.629 -0.278 -0.614
C 1.063 -1.695 -0.187
H -2.203 1.685 -0.352
H -1.489 -0.611 -0.849
O -0.607 -2.400 1.449
C -0.220 2.497 -0.018
H -0.817 -2.733 -0.583
C 1.573 0.759 -0.005
H -2.371 -1.674 0.717
C 1.218 2.182 -0.411
C -1.173 1.491 -0.651
C -0.827 0.056 -0.283
C -1.578 -1.399 1.427
H -0.318 2.450 1.068
H 1.905 2.889 0.056
H 0.402 -3.677 0.276
O -1.097 -0.127 1.107
H 1.515 0.669 1.083
H -0.492 3.508 -0.324
H -1.970 -1.339 2.437
C -0.031 -2.683 0.181
H 1.667 -2.138 -0.983
H 2.599 0.518 -0.291
H -1.125 1.582 -1.740
H 1.332 2.294 -1.494
H 1.712 -1.620 0.688

Rotational constants (GHz): 2.043, 0.890, 0.720